Calculated geometry (isolated molecules, Å, at the energy minimum)

21
C5H10N4OS
H -2.793 0.444 -0.791
H 3.787 -0.579 -0.565
N 1.744 1.213 0.374
H -2.531 -2.068 0.948
S 0.764 3.652 1.134
C 0.738 1.976 0.657
N -1.221 -0.802 -0.070
C -0.197 0.102 0.121
O -0.473 1.415 0.560
H 1.343 -1.867 -0.597
N 3.020 -0.916 -1.130
H 2.099 3.701 1.115
C -1.881 -1.222 1.164
H -1.643 -0.150 -2.007
H -2.485 -0.420 1.603
H 2.800 -0.174 -1.788
H -2.836 -1.252 -1.306
H -1.129 -1.531 1.885
C 1.150 0.003 0.039
N 1.920 -1.117 -0.248
C -2.179 -0.410 -1.098
SMILES: CN(C)c1oc(S)nc1NN

13
C2H7NS3
H 1.540 1.302 -1.922
C 0.063 -1.479 0.849
S 0.368 -1.356 -0.973
H 0.253 2.511 -1.804
H 0.140 2.444 0.803
N -1.303 -1.479 1.272
H 0.543 -2.422 1.110
H 0.599 -0.662 1.321
S -0.610 0.351 -1.467
H -1.745 -0.603 1.025
C 0.677 1.620 -1.343
S 1.300 1.994 0.310
H -1.824 -2.219 0.820
SMILES: NCSSCS